Calculated enthalpies of homolysis (isolated molecules, 298.15 K, from a machine-learned potential, ±0.02 eV)

CC#CC1C=COC=C1:

{"bond": "C-H", "radicals_formed": "CC#C[C]1C=COC=C1 + hydrogen atom, [H]", "enthalpy_of_homolysis_ev": 2.869}
{"bond": "C-H", "radicals_formed": "[CH2]C#CC1C=COC=C1 + hydrogen atom, [H]", "enthalpy_of_homolysis_ev": 3.943}
{"bond": "C-C", "radicals_formed": "[C]#CC + [CH]1C=COC=C1", "enthalpy_of_homolysis_ev": 4.185}
{"bond": "C-H", "radicals_formed": "CC#CC1C=[C]OC=C1 + hydrogen atom, [H]", "enthalpy_of_homolysis_ev": 4.928}
{"bond": "C-H", "radicals_formed": "CC#CC1[C]=COC=C1 + hydrogen atom, [H]", "enthalpy_of_homolysis_ev": 4.951}
{"bond": "C-C", "radicals_formed": "methyl radical, [CH3] + [C]#CC1C=COC=C1", "enthalpy_of_homolysis_ev": 5.427}

CC(=O)C1C=COC=C1:

{"bond": "C-C", "radicals_formed": "acetyl radical, C[C]=O + [CH]1C=COC=C1", "enthalpy_of_homolysis_ev": 2.471}
{"bond": "C-H", "radicals_formed": "CC(=O)[C]1C=COC=C1 + hydrogen atom, [H]", "enthalpy_of_homolysis_ev": 2.852}
{"bond": "C-C", "radicals_formed": "methyl radical, [CH3] + O=[C]C1C=COC=C1", "enthalpy_of_homolysis_ev": 3.655}
{"bond": "C-H", "radicals_formed": "[CH2]C(=O)C1C=COC=C1 + hydrogen atom, [H]", "enthalpy_of_homolysis_ev": 4.153}
{"bond": "C-H", "radicals_formed": "CC(=O)C1[C]=COC=C1 + hydrogen atom, [H]", "enthalpy_of_homolysis_ev": 4.911}
{"bond": "C-H", "radicals_formed": "CC(=O)C1C=[C]OC=C1 + hydrogen atom, [H]", "enthalpy_of_homolysis_ev": 4.924}

CC(=O)CC1C=COC=C1:

{"bond": "C-C", "radicals_formed": "[CH2]C(C)=O + [CH]1C=COC=C1", "enthalpy_of_homolysis_ev": 2.556}
{"bond": "C-H", "radicals_formed": "CC(=O)C[C]1C=COC=C1 + hydrogen atom, [H]", "enthalpy_of_homolysis_ev": 3.228}
{"bond": "C-C", "radicals_formed": "methyl radical, [CH3] + O=[C]CC1C=COC=C1", "enthalpy_of_homolysis_ev": 3.666}
{"bond": "C-C", "radicals_formed": "acetyl radical, C[C]=O + [CH2]C1C=COC=C1", "enthalpy_of_homolysis_ev": 3.676}
{"bond": "C-H", "radicals_formed": "CC(=O)[CH]C1C=COC=C1 + hydrogen atom, [H]", "enthalpy_of_homolysis_ev": 4.029}
{"bond": "C-H", "radicals_formed": "[CH2]C(=O)CC1C=COC=C1 + hydrogen atom, [H]", "enthalpy_of_homolysis_ev": 4.182}
{"bond": "C-H", "radicals_formed": "CC(=O)CC1[C]=COC=C1 + hydrogen atom, [H]", "enthalpy_of_homolysis_ev": 4.902}
{"bond": "C-H", "radicals_formed": "CC(=O)CC1C=[C]OC=C1 + hydrogen atom, [H]", "enthalpy_of_homolysis_ev": 4.919}

CC(=O)OC1C=COC=C1:

{"bond": "C-O", "radicals_formed": "CC([O])=O + [CH]1C=COC=C1", "enthalpy_of_homolysis_ev": 2.864}
{"bond": "C-H", "radicals_formed": "CC(=O)O[C]1C=COC=C1 + hydrogen atom, [H]", "enthalpy_of_homolysis_ev": 3.500}
{"bond": "C-C", "radicals_formed": "methyl radical, [CH3] + O=[C]OC1C=COC=C1", "enthalpy_of_homolysis_ev": 4.025}
{"bond": "C-H", "radicals_formed": "[CH2]C(=O)OC1C=COC=C1 + hydrogen atom, [H]", "enthalpy_of_homolysis_ev": 4.273}
{"bond": "C-O", "radicals_formed": "acetyl radical, C[C]=O + [O]C1C=COC=C1", "enthalpy_of_homolysis_ev": 4.395}
{"bond": "C-H", "radicals_formed": "CC(=O)OC1C=[C]OC=C1 + hydrogen atom, [H]", "enthalpy_of_homolysis_ev": 4.936}
{"bond": "C-H", "radicals_formed": "CC(=O)OC1[C]=COC=C1 + hydrogen atom, [H]", "enthalpy_of_homolysis_ev": 4.969}